# Reaction energies, computed (gas phase, 298.15 K, ±3 kJ/mol)

reaction                                                                                                             type                                             heat of reaction (kJ/mol)  ΔG (kJ/mol)  log10 K
O=C(NCCO)c1ccccc1 + O[N+](=O)[O-] (nitric acid) -> O=C(NCCO)c1ccccc1[N+](=O)[O-] + O (water)                         nitration of the aromatic ring with nitric acid  -109                       -103         18.0
O=C(NCCO)c1ccccc1 + ClCl (chlorine) -> O=C(NCC(O)Cl)c1ccccc1 + Cl (hydrogen chloride)                                chlorination of a saturated carbon               -150                       -144         25.3
O=C(NCCO)c1ccccc1 -> O=CCNC(=O)c1ccccc1 + [H][H] (hydrogen)                                                          loss of hydrogen from the alcohol                76                         37           -6.5
O=C(NCCO)c1ccccc1 -> C=CNC(=O)c1ccccc1 + O (water)                                                                   loss of water                                    30                         -18          3.2
O=C(NCCc1ccccc1)c1ccccc1 + O[N+](=O)[O-] (nitric acid) -> O=C(NCCc1ccccc1)c1ccccc1[N+](=O)[O-] + O (water)           nitration of the aromatic ring with nitric acid  -108                       -101         17.6
O=C(NCCc1ccccc1)c1ccccc1 + O[N+](=O)[O-] (nitric acid) -> O=C(NCCc1ccc([N+](=O)[O-])cc1)c1ccccc1 + O (water)         nitration of the aromatic ring with nitric acid  -129                       -122         21.4
O=C(NCCc1ccccc1)c1ccccc1 + O (water) -> NCCc1ccccc1 + O=C(O)c1ccccc1 (benzoic acid)                                  hydrolysis of the C(=O)-N bond                   28                         18           -3.2
O=C(NCCc1ccccc1)c1ccccc1 + ClCl (chlorine) -> O=C(NCCc1ccccc1)c1cccc(Cl)c1 + Cl (hydrogen chloride)                  chlorination of the aromatic ring                -122                       -119         20.8
O=C(NCCl)c1ccccc1 + C (methane) -> Cc1ccccc1 (toluene) + O=CNCCl                                                     exchange of groups with methane                  40                         27           -4.7
O=C(NCCl)c1ccccc1 + ClCl (chlorine) -> O=C(NC(Cl)Cl)c1ccccc1 + Cl (hydrogen chloride)                                chlorination of a saturated carbon               -109                       -106         18.6
O=C(NCCl)c1ccccc1 + ClCl (chlorine) -> O=C(NCCl)c1ccc(Cl)cc1 + Cl (hydrogen chloride)                                chlorination of the aromatic ring                -121                       -119         20.8
O=C(NCCl)c1ccccc1 + ClCl (chlorine) -> O=C(NCCl)c1ccccc1Cl + Cl (hydrogen chloride)                                  chlorination of the aromatic ring                -113                       -109         19.2
O=C(NCS)c1ccccc1 + O (water) -> NCS + O=C(O)c1ccccc1 (benzoic acid)                                                  hydrolysis of the C(=O)-N bond                   20                         13           -2.2
O=C(NCS)c1ccccc1 + ClCl (chlorine) -> O=C(NCS)c1ccc(Cl)cc1 + Cl (hydrogen chloride)                                  chlorination of the aromatic ring                -122                       -119         20.9
O=C(NCS)c1ccccc1 + ClCl (chlorine) -> O=C(NCS)c1cccc(Cl)c1 + Cl (hydrogen chloride)                                  chlorination of the aromatic ring                -121                       -118         20.8
O=C(NCS)c1ccccc1 + O[N+](=O)[O-] (nitric acid) -> O=C(NCS)c1ccccc1[N+](=O)[O-] + O (water)                           nitration of the aromatic ring with nitric acid  -103                       -97          17.0
O=C(NCc1ccccc1)c1ccccc1 + O[N+](=O)[O-] (nitric acid) -> O=C(NCc1ccccc1)c1ccccc1[N+](=O)[O-] + O (water)             nitration of the aromatic ring with nitric acid  -107                       -100         17.5
O=C(NCc1ccccc1)c1ccccc1 + O (water) -> NCc1ccccc1 (aminomethylbenzene) + O=C(O)c1ccccc1 (benzoic acid)               hydrolysis of the C(=O)-N bond                   24                         14           -2.4
O=C(NCc1ccccc1)c1ccccc1 + O[N+](=O)[O-] (nitric acid) -> O=C(NCc1ccccc1)c1ccc([N+](=O)[O-])cc1 + O (water)           nitration of the aromatic ring with nitric acid  -124                       -117         20.6
O=C(NCc1ccccc1)c1ccccc1 + C (methane) -> CNC(=O)c1ccccc1 + Cc1ccccc1 (toluene)                                       exchange of groups with methane                  18                         0            -0.0
O=C(O)CNC(=O)c1ccccc1 + CO (methanol) -> COC(=O)CNC(=O)c1ccccc1 + O (water)                                          esterification with methanol                     -22                        -16          2.9
O=C(O)CNC(=O)c1ccccc1 + ClCl (chlorine) -> O=C(O)CNC(=O)c1ccc(Cl)cc1 + Cl (hydrogen chloride)                        chlorination of the aromatic ring                -122                       -120         21.0
O=C(O)CNC(=O)c1ccccc1 + O (water) -> NCC(=O)O (glycine) + O=C(O)c1ccccc1 (benzoic acid)                              hydrolysis of the C(=O)-N bond                   21                         13           -2.3
O=C(O)CNC(=O)c1ccccc1 + CN (methylamine) -> CNC(=O)CNC(=O)c1ccccc1 + O (water)                                       condensation of the acid with methylamine        -34                        -28          5.0
O=CC(F)NC(=O)c1ccccc1 + O (water) -> O=C(NC(F)C(O)O)c1ccccc1                                                         hydration of the carbonyl group                  -43                        8            -1.3
O=CC(F)NC(=O)c1ccccc1 + ClCl (chlorine) -> O=CC(F)(Cl)NC(=O)c1ccccc1 + Cl (hydrogen chloride)                        chlorination of a saturated carbon               -111                       -107         18.7
O=CC(F)NC(=O)c1ccccc1 + ClCl (chlorine) -> O=CC(F)NC(=O)c1ccccc1Cl + Cl (hydrogen chloride)                          chlorination of the aromatic ring                -111                       -108         18.8
O=CC(F)NC(=O)c1ccccc1 + O[N+](=O)[O-] (nitric acid) -> O=CC(F)NC(=O)c1cccc([N+](=O)[O-])c1 + O (water)               nitration of the aromatic ring with nitric acid  -121                       -115         20.2
O=CC(NC(=O)c1ccccc1)C(=O)O + ClCl (chlorine) -> O=CC(Cl)(NC(=O)c1ccccc1)C(=O)O + Cl (hydrogen chloride)              chlorination of a saturated carbon               -109                       -106         18.5
O=CC(NC(=O)c1ccccc1)C(=O)O + ClCl (chlorine) -> O=CC(NC(=O)c1ccccc1Cl)C(=O)O + Cl (hydrogen chloride)                chlorination of the aromatic ring                -110                       -106         18.6
O=CC(NC(=O)c1ccccc1)C(=O)O + C (methane) -> C=O (formaldehyde) + CC(NC(=O)c1ccccc1)C(=O)O                            exchange of groups with methane                  38                         29           -5.0
O=CC(NC(=O)c1ccccc1)C(=O)O + ClCl (chlorine) -> O=CC(NC(=O)c1ccc(Cl)cc1)C(=O)O + Cl (hydrogen chloride)              chlorination of the aromatic ring                -120                       -118         20.7
O=CC(NC(=O)c1ccccc1)[N+](=O)[O-] + O (water) -> O=C(NC(C(O)O)[N+](=O)[O-])c1ccccc1                                   hydration of the carbonyl group                  -50                        1            -0.1
O=CC(NC(=O)c1ccccc1)[N+](=O)[O-] + ClCl (chlorine) -> O=CC(Cl)(NC(=O)c1ccccc1)[N+](=O)[O-] + Cl (hydrogen chloride)  chlorination of a saturated carbon               -90                        -85          14.9
O=CC(NC(=O)c1ccccc1)[N+](=O)[O-] + C (methane) -> Cc1ccccc1 (toluene) + O=CNC(C=O)[N+](=O)[O-]                       exchange of groups with methane                  41                         27           -4.7
O=CC(NC(=O)c1ccccc1)[N+](=O)[O-] + C (methane) -> CC=O (acetaldehyde) + O=C(NC[N+](=O)[O-])c1ccccc1                  exchange of groups with methane                  5                          -6           1.0
O=CC(O)NC(=O)c1ccccc1 + O[N+](=O)[O-] (nitric acid) -> O=CC(O)NC(=O)c1ccccc1[N+](=O)[O-] + O (water)                 nitration of the aromatic ring with nitric acid  -102                       -95          16.6
O=CC(O)NC(=O)c1ccccc1 -> O=CC(=O)NC(=O)c1ccccc1 + [H][H] (hydrogen)                                                  loss of hydrogen from the alcohol                67                         31           -5.4
O=CC(O)NC(=O)c1ccccc1 + NO (hydroxylamine) -> O=C(NC(O)C=NO)c1ccccc1 + O (water)                                     oxime formation                                  -47                        -40          7.0
O=CC(O)NC(=O)c1ccccc1 + C (methane) -> Cc1ccccc1 (toluene) + O=CNC(O)C=O                                             exchange of groups with methane                  46                         34           -6.0
BrC(Cc1ccccc1)c1ccccc1 + C (methane) -> BrCCc1ccccc1 + Cc1ccccc1 (toluene)                                           exchange of groups with methane                  21                         5            -0.9
BrC(Cc1ccccc1)c1ccccc1 + O[N+](=O)[O-] (nitric acid) -> O=[N+]([O-])c1ccc(CC(Br)c2ccccc2)cc1 + O (water)             nitration of the aromatic ring with nitric acid  -128                       -121         21.3
BrC(Cc1ccccc1)c1ccccc1 + C (methane) -> CC(Br)c1ccccc1 + Cc1ccccc1 (toluene)                                         exchange of groups with methane                  16                         2            -0.4
BrC(Cc1ccccc1)c1ccccc1 -> C(=Cc1ccccc1)c1ccccc1 + Br (hydrogen bromide)                                              loss of hydrogen bromide                         53                         7            -1.2
C#CC(c1ccccc1)C1CO1 + O[N+](=O)[O-] (nitric acid) -> C#CC(c1ccccc1[N+](=O)[O-])C1CO1 + O (water)                     nitration of the aromatic ring with nitric acid  -115                       -106         18.6
C#CC(c1ccccc1)C1CO1 + [H][H] (hydrogen) -> C=CC(c1ccccc1)C1CO1                                                       hydrogenation of the C#C bond to C=C             -171                       -133         23.2
C#CC(c1ccccc1)C1CO1 + ClCl (chlorine) -> C#CC(Cl)(c1ccccc1)C1CO1 + Cl (hydrogen chloride)                            chlorination of a saturated carbon               -108                       -104         18.2
C#CC(c1ccccc1)C1CO1 + C (methane) -> C#CC (propyne) + c1ccc(CC2CO2)cc1 (benzyloxirane)                               exchange of groups with methane                  7                          1            -0.2